Conformers (computed, isolated molecules, atoms numbered as in the SMILES, hydrogens last, ±0.4 kJ/mol)

**C(=C/N1CNCC[C@@H]1N[C@]12CCC[C@@H]1CCOC2)/c1cnnnc1**

conformer: shape, energy above the lowest (kJ/mol)
1: C1-C2-N3-C4 -171°; C7-C8-N9-C10 103°; C8-N9-C10-C11 -64°; C2-C1-C19-C20 -159°, 0.0
2: C1-C2-N3-C4 12°; C7-C8-N9-C10 62°; C8-N9-C10-C11 -98°; C2-C1-C19-C20 40°, 2.6
3: C1-C2-N3-C4 169°; C7-C8-N9-C10 164°; C8-N9-C10-C11 -60°; C2-C1-C19-C20 139°, 3.2
4: C1-C2-N3-C4 -166°; C7-C8-N9-C10 164°; C8-N9-C10-C11 -42°; C2-C1-C19-C20 36°, 3.7
5: C1-C2-N3-C4 -164°; C7-C8-N9-C10 167°; C8-N9-C10-C11 -38°; C2-C1-C19-C20 45°, 4.4

**C(=C/N1CNCC[C@@H]1N[C@]12CCC[C@H]1CCOC2)/c1cnnnc1**

1: C1-C2-N3-C4 47°; C7-C8-N9-C10 169°; C8-N9-C10-C11 -61°; C2-C1-C19-C20 -162°; N9 on C10 axial; C11 on C10 equatorial; C13 on C14 axial, 0.0
2: C1-C2-N3-C4 176°; C7-C8-N9-C10 74°; C8-N9-C10-C11 26°; C2-C1-C19-C20 41°; N9 on C10 axial; C11 on C10 equatorial; C13 on C14 axial, 16.8
3: C1-C2-N3-C4 42°; C7-C8-N9-C10 -43°; C8-N9-C10-C11 -35°; C2-C1-C19-C20 23°; N9 on C10 axial; C11 on C10 equatorial; C13 on C14 axial, 16.9
4: C1-C2-N3-C4 66°; C7-C8-N9-C10 -42°; C8-N9-C10-C11 -55°; C2-C1-C19-C20 -171°, 21.3
5: C1-C2-N3-C4 68°; C7-C8-N9-C10 -41°; C8-N9-C10-C11 76°; C2-C1-C19-C20 10°, 21.4

**C(=C/Sc1ccccc1)/OCc1nccc2c1CCN2**

1: C1-C2-S3-C4 67°; C2-S3-C4-C5 18°; C2-C1-O10-C11 -165°; C1-O10-C11-C12 77°; O10-C11-C12-N13 -106°, 0.0
2: C1-C2-S3-C4 64°; C2-S3-C4-C5 -137°; C2-C1-O10-C11 175°; C1-O10-C11-C12 69°; O10-C11-C12-N13 -119°, 7.3
3: C1-C2-S3-C4 62°; C2-S3-C4-C5 16°; C2-C1-O10-C11 -172°; C1-O10-C11-C12 -166°; O10-C11-C12-N13 146°, 8.6
4: C1-C2-S3-C4 -153°; C2-S3-C4-C5 -150°; C2-C1-O10-C11 -168°; C1-O10-C11-C12 69°; O10-C11-C12-N13 -149°, 9.5

**C(=C\Sc1ccccc1)/OCc1nccc2c1CCN2**

1: C1-C2-S3-C4 113°; C2-S3-C4-C5 -15°; C2-C1-O10-C11 3°; C1-O10-C11-C12 65°; O10-C11-C12-N13 -147°, 0.0
2: C1-C2-S3-C4 108°; C2-S3-C4-C5 142°; C2-C1-O10-C11 158°; C1-O10-C11-C12 -59°; O10-C11-C12-N13 138°, 9.2
3: C1-C2-S3-C4 -115°; C2-S3-C4-C5 20°; C2-C1-O10-C11 0°; C1-O10-C11-C12 179°; O10-C11-C12-N13 133°, 13.8
4: C1-C2-S3-C4 117°; C2-S3-C4-C5 161°; C2-C1-O10-C11 0°; C1-O10-C11-C12 -178°; O10-C11-C12-N13 -124°, 14.8
5: C1-C2-S3-C4 -115°; C2-S3-C4-C5 17°; C2-C1-O10-C11 -2°; C1-O10-C11-C12 -178°; O10-C11-C12-N13 -119°, 15.6

**C(=C\c1[nH]cc2cnnnc12)/c1nncs1**

1: C1-C2-C3-N4 -180°; C2-C1-C12-N13 0°, 0.0
2: C1-C2-C3-N4 -3°; C2-C1-C12-N13 178°, 2.7
3: C1-C2-C3-N4 -179°; C2-C1-C12-N13 -180°, 6.5
4: C1-C2-C3-N4 0°; C2-C1-C12-N13 0°, 11.5

**C(=C/c1c2ccccc2cc2cccnc12)/c1cnn[nH]1**

1: C1-C2-C3-C4 -62°; C2-C1-C17-C18 174°, 0.0
2: C1-C2-C3-C4 -103°; C2-C1-C17-C18 137°; hydrogen bond N21-H···N15 2.06 Å, 4.9
3: C1-C2-C3-C4 62°; C2-C1-C17-C18 12°, 7.4
4: C1-C2-C3-C4 122°; C2-C1-C17-C18 -36°, 10.7